## Conformers, computed (isolated molecules, atoms numbered as in the SMILES, hydrogens last, ±0.4 kJ/mol)

### CN(/C=C\c1ccc(C#N)cc1)CCC(=O)O

conformer  shape                                                                                             ΔE (kJ/mol)
1          C1-N2-C3-C4 17°; C3-C4-C5-C6 42°; C1-N2-C13-C14 -72°; N2-C13-C14-C15 -54°; C13-C14-C15-O16 111°   0.0
2          C1-N2-C3-C4 54°; C3-C4-C5-C6 -163°; C1-N2-C13-C14 -139°; N2-C13-C14-C15 65°; C13-C14-C15-O16 19°  1.7
3          C1-N2-C3-C4 -17°; C3-C4-C5-C6 145°; C1-N2-C13-C14 79°; N2-C13-C14-C15 65°; C13-C14-C15-O16 56°    1.8
4          C1-N2-C3-C4 -19°; C3-C4-C5-C6 146°; C1-N2-C13-C14 83°; N2-C13-C14-C15 -180°; C13-C14-C15-O16 1°   6.1
5          C1-N2-C3-C4 176°; C3-C4-C5-C6 -36°; C1-N2-C13-C14 64°; N2-C13-C14-C15 69°; C13-C14-C15-O16 70°    8.8

### CN(/C=C\c1ccc(C#N)cc1)CCCO

conformer  shape                                                                                                ΔE (kJ/mol)
1          C1-N2-C3-C4 -178°; C3-C4-C5-C6 -147°; C1-N2-C13-C14 67°; N2-C13-C14-C15 62°; C13-C14-C15-O16 -66°    0.0
2          C1-N2-C3-C4 173°; C3-C4-C5-C6 156°; C1-N2-C13-C14 58°; N2-C13-C14-C15 58°; C13-C14-C15-O16 58°       0.2
3          C1-N2-C3-C4 170°; C3-C4-C5-C6 -134°; C1-N2-C13-C14 -88°; N2-C13-C14-C15 -170°; C13-C14-C15-O16 -61°  5.3
4          C1-N2-C3-C4 27°; C3-C4-C5-C6 35°; C1-N2-C13-C14 -74°; N2-C13-C14-C15 -180°; C13-C14-C15-O16 61°      7.5

### CN(/C=C/c1ccc(C#N)cc1)CCO

conformer  shape                                                                                             ΔE (kJ/mol)
1          C1-N2-C3-C4 -4°; C3-C4-C5-C6 7°; C1-N2-C13-C14 -69°; N2-C13-C14-O15 -64°; C13-C14-O15-H29 63°     0.0
2          C1-N2-C3-C4 3°; C3-C4-C5-C6 -18°; C1-N2-C13-C14 79°; N2-C13-C14-O15 -65°; C13-C14-O15-H29 175°    3.0
3          C1-N2-C3-C4 -155°; C3-C4-C5-C6 6°; C1-N2-C13-C14 -129°; N2-C13-C14-O15 59°; C13-C14-O15-H29 -59°  5.0
4          C1-N2-C3-C4 5°; C3-C4-C5-C6 167°; C1-N2-C13-C14 73°; N2-C13-C14-O15 -180°; C13-C14-O15-H29 180°   6.6
5          C1-N2-C3-C4 -4°; C3-C4-C5-C6 -168°; C1-N2-C13-C14 -72°; N2-C13-C14-O15 177°; C13-C14-O15-H29 72°  8.2

### CN(/C=C\c1ccc(C#N)cc1)COC(F)(F)F

conformer  shape                                                                                             ΔE (kJ/mol)
1          C1-N2-C3-C4 -11°; C3-C4-C5-C6 135°; C1-N2-C13-O14 73°; N2-C13-O14-C15 67°; C13-O14-C15-F16 164°   0.0
2          C1-N2-C3-C4 -13°; C3-C4-C5-C6 -47°; C1-N2-C13-O14 73°; N2-C13-O14-C15 75°; C13-O14-C15-F16 49°    0.1
3          C1-N2-C3-C4 167°; C3-C4-C5-C6 155°; C1-N2-C13-O14 65°; N2-C13-O14-C15 157°; C13-O14-C15-F16 177°  1.6
4          C1-N2-C3-C4 34°; C3-C4-C5-C6 38°; C1-N2-C13-O14 71°; N2-C13-O14-C15 173°; C13-O14-C15-F16 177°    1.7